# Interaction energies (calculated, gas phase, molecules kept rigid in the shapes that they have in contact, zero with the same shapes far apart, ±0.1 kcal/mol)

## C[P@@H]CC(C)=O and Nc1ccccc1, P···C

| distance (Å) | interaction energy (kcal/mol) |
| --- | --- |
| 3.17 | -3.7 |
| 3.37 | -5.7 |
| 3.57 | -6.2 |
| 3.77 | -5.9 |
| 3.97 | -5.3 |
| 4.27 | -4.2 |
| 4.57 | -3.3 |
| 5.07 | -2.1 |
| 5.57 | -1.3 |
| 6.57 | -0.6 |
| 7.57 | -0.3 |
| 9.57 | -0.1 |

## NC(N)=[NH2+] and C, H···C

| distance (Å) | interaction energy (kcal/mol) |
| --- | --- |
| 2.03 | -2.3 |
| 2.23 | -3.9 |
| 2.43 | -4.3 |
| 2.63 | -4.1 |
| 2.83 | -3.6 |
| 3.13 | -2.9 |
| 3.43 | -2.2 |
| 3.93 | -1.4 |
| 4.43 | -0.9 |
| 5.43 | -0.4 |
| 6.43 | -0.2 |
| 8.43 | -0.1 |

## OC/C=C/F and S, H···S

| distance (Å) | interaction energy (kcal/mol) |
| --- | --- |
| 2.13 | -1.6 |
| 2.33 | -3.1 |
| 2.53 | -3.5 |
| 2.73 | -3.3 |
| 2.93 | -2.9 |
| 3.23 | -2.2 |
| 3.53 | -1.7 |
| 4.03 | -1.0 |
| 4.53 | -0.6 |
| 5.53 | -0.3 |
| 6.53 | -0.1 |
| 8.53 | 0.0 |

## C=NN and CC=O, N···C

| distance (Å) | interaction energy (kcal/mol) |
| --- | --- |
| 2.53 | -2.5 |
| 2.73 | -5.2 |
| 2.93 | -5.8 |
| 3.13 | -5.4 |
| 3.33 | -4.8 |
| 3.63 | -3.7 |
| 3.93 | -2.8 |
| 4.43 | -1.7 |
| 4.93 | -1.1 |
| 5.93 | -0.5 |
| 6.93 | -0.3 |
| 8.93 | -0.1 |

## O=C(O)CF and CO, H···O

| distance (Å) | interaction energy (kcal/mol) |
| --- | --- |
| 1.32 | -3.4 |
| 1.52 | -10.7 |
| 1.72 | -12.3 |
| 1.92 | -11.5 |
| 2.12 | -9.9 |
| 2.42 | -7.4 |
| 2.72 | -5.3 |
| 3.22 | -3.1 |
| 3.72 | -1.8 |
| 4.72 | -0.7 |
| 5.72 | -0.3 |
| 7.72 | -0.1 |

## CC(C)=NO and C#C, N···C

| distance (Å) | interaction energy (kcal/mol) |
| --- | --- |
| 2.74 | -1.6 |
| 2.94 | -3.8 |
| 3.14 | -4.3 |
| 3.34 | -4.1 |
| 3.54 | -3.5 |
| 3.84 | -2.6 |
| 4.14 | -1.8 |
| 4.64 | -1.0 |
| 5.14 | -0.6 |
| 6.14 | -0.2 |
| 7.14 | -0.1 |
| 9.14 | 0.0 |